Calculated conformers (gas phase, atoms numbered as in the SMILES, hydrogens last, ±0.1 kcal/mol)

O=[N+]([O-])c1ccc(/C=N/Cc2ccccc2)cc1

| conformer | shape | energy above the lowest (kcal/mol) |
| --- | --- | --- |
| 1 | O1-N2-C4-C5 180°; C6-C7-C8-N9 0°; C8-N9-C10-C11 120°; N9-C10-C11-C12 -121° | 0.00 |
| 2 | O1-N2-C4-C5 1°; C6-C7-C8-N9 0°; C8-N9-C10-C11 -119°; N9-C10-C11-C12 129° | 0.02 |
| 3 | O1-N2-C4-C5 -2°; C6-C7-C8-N9 -1°; C8-N9-C10-C11 115°; N9-C10-C11-C12 -113° | 0.04 |
| 4 | O1-N2-C4-C5 180°; C6-C7-C8-N9 -1°; C8-N9-C10-C11 -121°; N9-C10-C11-C12 26° | 0.15 |
| 5 | O1-N2-C4-C5 0°; C6-C7-C8-N9 -179°; C8-N9-C10-C11 -122°; N9-C10-C11-C12 150° | 0.15 |

O=[N+]([O-])c1ccc(/C=N\Cc2ccccc2)cc1

| conformer | shape | energy above the lowest (kcal/mol) |
| --- | --- | --- |
| 1 | O1-N2-C4-C5 0°; C6-C7-C8-N9 -136°; C8-N9-C10-C11 -104°; N9-C10-C11-C12 151° | 0.00 |
| 2 | O1-N2-C4-C5 -1°; C6-C7-C8-N9 -138°; C8-N9-C10-C11 -105°; N9-C10-C11-C12 147° | 0.02 |

N[C@H]1NC(=O)[C@@H]1C1CCC1

| conformer | shape | energy above the lowest (kcal/mol) |
| --- | --- | --- |
| 1 | H11-N1-C2-N3 -46°; C4-C6-C7-C8 64° | 0.00 |
| 2 | H11-N1-C2-N3 -46°; C4-C6-C7-C8 -51° | 0.76 |
| 3 | H11-N1-C2-N3 75°; C4-C6-C7-C8 -176° | 0.87 |
| 4 | H11-N1-C2-N3 75°; C4-C6-C7-C8 82° | 1.12 |
| 5 | H11-N1-C2-N3 75°; C4-C6-C7-C8 -162° | 1.73 |

C=C/C=C/[C@H]1CCN(C)[C@H](CO)C1

| conformer | shape | energy above the lowest (kcal/mol) |
| --- | --- | --- |
| 1 | C1-C2-C3-C4 180°; C3-C4-C5-C6 121°; N8-C10-C11-O12 176°; C10-C11-O12-H30 -63°; C4 on C5 equatorial; C9 on N8 equatorial; C11 on C10 axial | 0.00 |
| 2 | C1-C2-C3-C4 -35°; C3-C4-C5-C6 117°; N8-C10-C11-O12 49°; C10-C11-O12-H30 -33°; C4 on C5 equatorial; C9 on N8 axial; C11 on C10 axial; hydrogen bond O12-H···N8 2.11 Å | 0.03 |
| 3 | C1-C2-C3-C4 180°; C3-C4-C5-C6 119°; N8-C10-C11-O12 73°; C10-C11-O12-H30 61°; C4 on C5 equatorial; C9 on N8 equatorial; C11 on C10 axial | 0.34 |
| 4 | C1-C2-C3-C4 -180°; C3-C4-C5-C6 -122°; N8-C10-C11-O12 173°; C10-C11-O12-H30 -65°; C4 on C5 equatorial; C9 on N8 equatorial; C11 on C10 axial | 0.55 |
| 5 | C1-C2-C3-C4 -180°; C3-C4-C5-C6 -120°; N8-C10-C11-O12 80°; C10-C11-O12-H30 -179°; C4 on C5 equatorial; C9 on N8 equatorial; C11 on C10 axial | 0.63 |

C=C/C=C/[C@H]1CCN(C)[C@@H](CO)C1

| conformer | shape | energy above the lowest (kcal/mol) |
| --- | --- | --- |
| 1 | C1-C2-C3-C4 179°; C3-C4-C5-C6 -3°; N8-C10-C11-O12 -50°; C10-C11-O12-H30 26°; C4 on C5 equatorial; C9 on N8 axial; C11 on C10 equatorial; hydrogen bond O12-H···N8 2.16 Å | 0.00 |
| 2 | C1-C2-C3-C4 180°; C3-C4-C5-C6 120°; N8-C10-C11-O12 -82°; C10-C11-O12-H30 -64°; C4 on C5 equatorial; C9 on N8 equatorial; C11 on C10 equatorial | 0.41 |
| 3 | C1-C2-C3-C4 35°; C3-C4-C5-C6 -122°; N8-C10-C11-O12 50°; C10-C11-O12-H30 -30°; C4 on C5 equatorial; C9 on N8 equatorial; C11 on C10 equatorial; hydrogen bond O12-H···N8 2.16 Å | 0.79 |
| 4 | C1-C2-C3-C4 179°; C3-C4-C5-C6 -2°; N8-C10-C11-O12 177°; C10-C11-O12-H30 174°; C4 on C5 equatorial; C9 on N8 equatorial; C11 on C10 equatorial | 0.86 |
| 5 | C1-C2-C3-C4 -179°; C3-C4-C5-C6 -121°; N8-C10-C11-O12 -87°; C10-C11-O12-H30 -177°; C4 on C5 equatorial; C9 on N8 equatorial; C11 on C10 equatorial | 1.08 |

CN(C)[C@](Cc1cnoc1O)(NO)c1ccncn1

| conformer | shape | energy above the lowest (kcal/mol) |
| --- | --- | --- |
| 1 | C1-N2-C4-C5 -170°; N2-C4-C5-C6 176°; C4-C5-C6-C7 -132°; O9-C10-O11-H29 168°; N2-C4-N12-O13 46°; hydrogen bond O13-H···N2 1.97 Å | 0.00 |
| 2 | C1-N2-C4-C5 55°; N2-C4-C5-C6 160°; C4-C5-C6-C7 -126°; O9-C10-O11-H29 165°; N2-C4-N12-O13 -63°; hydrogen bond O13-H···N19 2.05 Å | 0.21 |
| 3 | C1-N2-C4-C5 53°; N2-C4-C5-C6 154°; C4-C5-C6-C7 -96°; O9-C10-O11-H29 149°; N2-C4-N12-O13 177°; hydrogen bond O11-H···O13 1.75 Å; hydrogen bond O13-H···N19 1.90 Å | 1.76 |
| 4 | C1-N2-C4-C5 -48°; N2-C4-C5-C6 -59°; C4-C5-C6-C7 -156°; O9-C10-O11-H29 -178°; N2-C4-N12-O13 -179°; hydrogen bond O11-H···N2 1.68 Å; hydrogen bond O13-H···N19 2.29 Å | 1.81 |
| 5 | C1-N2-C4-C5 58°; N2-C4-C5-C6 57°; C4-C5-C6-C7 -66°; O9-C10-O11-H29 1°; N2-C4-N12-O13 -77°; hydrogen bond O13-H···N19 2.05 Å | 5.53 |